Computed tautomeric equilibria (isolated molecules, 298.15 K, ±0.016 to 0.04 eV)

tautomer A                             tautomer B                             ΔH (A to B) (eV)  ΔG (A to B) (eV)
CC(C)(C)C1(Oc2nnon2)CC(C(N)=O)CCC1CCO  CC(C)(C)C1(Oc2nnon2)CC(C(=N)O)CCC1CCO  0.623             0.628
CC(C)(C)C1(Oc2nnon2)CC(C(N)=O)CCC1CCO  CC(C)(C)C1(Oc2nnon2)CC(=C(N)O)CCC1CCO  1.032             1.002
C[Si](C)(C)C(=O)CC(=O)F                C[Si](C)(C)C(O)=CC(=O)F                -0.208            -0.167
O=C(CS)c1ccccc1                        OC(C=S)c1ccccc1                        0.623             0.642
O=C(CS)c1ccccc1                        OC(=CS)c1ccccc1                        0.248             0.263
NC(=O)c1nc(O)co1                       N=C(O)C1=NC(=O)CO1                     0.356             0.386
NC(=O)c1nc(O)co1                       NC(=O)C1=NC(=O)CO1                     -0.172            -0.164
NC(=O)c1nc(O)co1                       N=C(O)c1nc(O)co1                       0.538             0.562
CN(C)CC(=O)N(C)CCl                     CN(C)C=C(O)N(C)CCl                     0.745             0.775
O=C(O)c1cccc2cc(C(F)(F)F)[nH]c12       O=C(O)C1C=CC=C2C=C(C(F)(F)F)N=C21      1.722             1.711
O=[N+]([O-])C1CCCC(CO)O1               [O-][N+](O)=C1CCCC(CO)O1               0.609             0.583
COP(=O)(OC)OCC(=O)OCS(C)(=O)=O         COP(=O)(OC)OC=C(O)OCS(C)(=O)=O         1.016             1.018
C#CCN(C)C(C)=O                         C#CCN(C)C(=C)O                         0.997             1.028
CSc1cccc(C(N)=O)c1                     CSc1cccc(C(=N)O)c1                     0.505             0.519
Cc1ccc(CSC(=O)Cc2ccncc2)cc1            Cc1ccc(CSC(O)=Cc2ccncc2)cc1            0.668             0.630
Cc1ccc(CSC(=O)Cc2ccncc2)cc1            Cc1ccc(CSC(=O)C=C2C=CNC=C2)cc1         0.493             0.457
NC(=O)c1cccc2cc(C3CC3)[nH]c12          N=C(O)c1cccc2cc(C3CC3)[nH]c12          0.583             0.602
NC(=O)c1cccc2cc(C3CC3)[nH]c12          N=C(O)C1C=CC=C2C=C(C3CC3)N=C21         2.135             2.136
NC(=O)c1cccc2cc(C3CC3)[nH]c12          NC(=O)C1C=CC=C2C=C(C3CC3)N=C21         1.593             1.579